Calculated electron affinities of radicals (gas phase, 298.15 K, machine-learned potential, ±0.6 kcal/mol)

radical,anion,electron affinity (kcal/mol)
CC(C)(C)CC(=O)N[CH]S(C)(=O)=O,CC(C)(C)CC(=O)N[CH-]S(C)(=O)=O,47.2
CC(C)(C)[CH]C(=O)NCS(C)(=O)=O,CC(C)(C)[CH-]C(=O)NCS(C)(=O)=O,49.7
[CH2]S(=O)(=O)CNC(=O)CC(C)(C)C,[CH2-]S(=O)(=O)CNC(=O)CC(C)(C)C,60.8
CC(C)(C)CC(=O)[N]CS(C)(=O)=O,CC(C)(C)CC(=O)[N-]CS(C)(=O)=O,83.2